Isomers (calculated, gas phase, 298.15 K)

C9H14N2 (±0.009 eV)

isomer: relative enthalpy (eV)
C=C[C@@H](CC)N/C=C\CC#N: 0.000
C=C[C@@H](CC)N/C=C/CC#N: 0.053

C6H8F2N2O3 (±0.01 eV)

NC(=O)[C@@]1(C(F)F)CC[C@@H]1[N+](=O)[O-]: 0.000
NC(=O)[C@@]1(C(F)F)CC[C@H]1[N+](=O)[O-]: 0.032

C4H5ClN2O (±0.016 eV)

N#C[C@@H](Cl)CC(N)=O: 0.000
N#CCC(=O)NCCl: 0.065
N#CCNC(=O)CCl: 0.235
N#C[C@@](N)(C=O)CCl: 0.996
[N-]=[N+]=CC(=O)CCCl: 1.624
N#CC/C(CCl)=N\O: 2.019

C15H18N2OS2 (±0.04 eV)

O=C(C[C@@]1(Cc2ccsc2)CCCCS1)n1ccnc1: 0.000
c1ncc2nscc2c1O[C@@H]1CC[C@H]2CCCC[C@@H]2S1: 0.351
CSc1c(/C=N/[C@@H]2CSCO2)cc(C#N)cc1C(C)C: 1.000
CC(=O)c1nc(C#C[C@@H]2CC[C@@H]3CCSC[C@H]3C2)ns1: 1.185